Computed forces (±0.009 eV/Å), one bond to hydrogen stretched or pressed. Atoms in the order of the SMILES, hydrogens last

molecule	bond	relaxed length (Å)	length (Å)	force on H, away from its neighbour (eV/Å)	energy above the relaxed shape (eV)
C=C[C@@H]([SiH3])C[C@@H](C=C)[S@@](C)=O	C8–H23	1.09	1.20	-2.77	0.16
CS(=O)(=O)C/C=C\CC#N	C8–H18	1.09	1.42	-4.53	1.00
CC[C@@H]1CO[C@H](OS(=O)(=O)O)C1	C1–H14	1.10	0.96	6.38	0.37